# Bond lengths and angles of C#CCCO[P@@](=O)(O)OC, computed (gas phase, atoms numbered as in the SMILES, hydrogens last)

bond    length (Å)
C1#C2   1.206
C2-C3   1.462
C3-C4   1.522
C4-O5   1.430
O5-P6   1.577
P6=O7   1.457
P6-O8   1.584
P6-O9   1.564
O9-C10  1.435

angle      value (degrees)
C1-C2-C3   179.0
C2-C3-C4   113.2
C3-C4-O5   110.2
C4-O5-P6   120.2
O5-P6-O7   114.9
O5-P6-O8   106.0
O5-P6-O9   99.9
O7-P6-O8   114.9
O7-P6-O9   117.9
O8-P6-O9   101.3
P6-O9-C10  117.8